**Calculated isomers (gas phase, 298.15 K, ±0.2 kcal/mol)**

C8H11F2NO

isomer	enthalpy above the lowest of these (kcal/mol)
O=C(CC1CCC1)/N=C\C(F)F	1.0
O=C(CC1CCC1)/N=C/C(F)F	0.0

C6H7FO4

isomer	enthalpy above the lowest of these (kcal/mol)
COC(=O)/C(O)=C\C(=O)CF	8.9
COC(=O)/C(O)=C/C(=O)CF	0.0

C14H17F3N2O2S

isomer	enthalpy above the lowest of these (kcal/mol)
FC(F)(F)Oc1ccc(CCC[C@H]2NO[C@H]3CCS[C@H]23)cn1	13.8
FC(F)(F)Oc1ccc(CCC[C@H]2NO[C@@H]3CCS[C@H]23)cn1	0.0
FC(F)(F)Oc1ccc(CCC[C@H]2NO[C@@H]3CCS[C@@H]23)cn1	14.9
FC(F)(F)Oc1ccc(CCC[C@H]2NO[C@H]3CCS[C@@H]23)cn1	0.6

C9H20O2SSi

isomer	enthalpy above the lowest of these (kcal/mol)
CC[Si@](C)(CO)[C@]1(SC)CCCO1	0.0
CC[Si@](C)(CO)[C@@]1(SC)CCCO1	0.2

C12H15F2N7O3

isomer	enthalpy above the lowest of these (kcal/mol)
O=C(O[C@H](Cc1ncn[nH]1)C[C@@H]1CCN[C@@H]1C(F)F)c1nnon1	1.5
O=C(O[C@H](Cc1ncn[nH]1)C[C@H]1CCN[C@H]1C(F)F)c1nnon1	0.6
O=C(O[C@H](Cc1ncn[nH]1)C[C@@H]1CCN[C@H]1C(F)F)c1nnon1	0.1
O=C(O[C@H](Cc1ncn[nH]1)C[C@H]1CCN[C@@H]1C(F)F)c1nnon1	0.0

C8H16O2

isomer	enthalpy above the lowest of these (kcal/mol)
OC[C@H]1CCCC[C@@H]1CO	0.0
OC[C@H]1CCCC[C@H]1CO	1.2

C7H12O2S

isomer	enthalpy above the lowest of these (kcal/mol)
O[C@]12CCCC[C@@H]1OCS2	0.6
O[C@]12CCCC[C@H]1OCS2	0.0

C15H19N

isomer	enthalpy above the lowest of these (kcal/mol)
C=C[C@@H](C[C@@H](C=C)C1CC1)c1ccncc1	0.0
C=C[C@H](C[C@@H](C=C)C1CC1)c1ccncc1	0.8